Calculated isomers of C7H11FO (gas phase, 298.15 K, ±0.19 kcal/mol):

isomer: ΔH relative to the lowest isomer listed (kcal/mol)
CC(=O)[C@@H]1CC[C@H]1CF: 0.0
CC(=O)[C@@H]1CC[C@@H]1CF: 1.0